# Reaction enthalpies from bond strengths (computed, isolated molecules, 298.15 K, bond dissociation enthalpies in kcal/mol, machine-learned potential, ±0.5 kcal/mol)

O=[N+]([O-])c1cnccc1S + BrBr -> O=[N+]([O-])c1cnc(Br)cc1S + Br
Broken: C-H in O=[N+]([O-])c1cnccc1S 108.8, Br-Br in BrBr 46.0
Formed: C-Br in O=[N+]([O-])c1cnc(Br)cc1S 77.8, H-Br in Br 87.2
ΔH = 154.8 - 165.0 = -10.2 kcal/mol

OCc1ccncc1C(F)(F)F + [H][H] -> Cc1ccncc1C(F)(F)F + O
Broken: C-O in OCc1ccncc1C(F)(F)F 82.1, H-H in [H][H] 104.1
Formed: C-H in Cc1ccncc1C(F)(F)F 91.4, O-H in O 118.6
ΔH = 186.2 - 210.0 = -23.8 kcal/mol